## Reaction energies (computed, isolated molecules, 298.15 K, machine-learned potential, ±2 kJ/mol)

reaction	type	ΔH (kJ/mol)	Gibbs energy of reaction (kJ/mol)
CN=C(C)C(C)=O + C ⇌ CC(C)=O + CC=NC	exchange of groups with methane	18	12
CN=C(C)C(C)=O + [H][H] ⇌ CNC(C)C(C)=O	hydrogenation of the C=N bond	-81	-41
CN=C(C)C(C)=O + CN ⇌ CN=C(C)C(C)=NC + O	imine formation with methylamine	-8	-1
CN=C(C)C(C)=O + [H][H] ⇌ CN=C(C)C(C)O	hydrogenation of the C=O bond	-68	-28
CN=C(C)C(C)=O + NO ⇌ CN=C(C)C(C)=NO + O	oxime formation	-51	-43
CN=C(C)C(C)=O + ClCl ⇌ CN=C(C)C(=O)CCl + Cl	chlorination of a saturated carbon	-102	-100
CN=C(C)C(C)=O + CO ⇌ CN=C(C)C(C)(O)OC	addition of methanol to the carbonyl group	-45	13
CN=C(C)C(C)=O + C#N ⇌ CN=C(C)C(C)(O)C#N	addition of hydrogen cyanide to the carbonyl group	-51	-2